Vibrations, computed (gas phase, harmonic):

**CCO[C@H](OC)S[C@]12CC[C@@H](NC)[C@H]1[C@H](N(C)C)[C@@H](NN)N2, C14H31N5O2S**

Vibrational wavenumbers, cm⁻¹: 22, 32, 40, 52, 60, 71, 76, 93, 116, 119, 138, 157, 159, 168, 183, 187, 225, 227, 235, 246, 250, 263, 280, 286, 298, 336, 344, 352, 377, 387, 404, 407, 434, 454, 485, 492, 516, 553, 574, 593, 640, 680, 742, 766, 810, 822, 838, 843, 865, 874, 887, 911, 921, 921, 946, 971, 1001, 1008, 1012, 1025, 1042, 1058, 1060, 1061, 1081, 1086, 1117, 1123, 1126, 1136, 1143, 1152, 1161, 1165, 1172, 1179, 1185, 1192, 1193, 1197, 1226, 1227, 1233, 1241, 1272, 1280, 1293, 1302, 1307, 1314, 1327, 1338, 1343, 1351, 1353, 1377, 1381, 1389, 1404, 1407, 1438, 1444, 1462, 1469, 1475, 1480, 1490, 1493, 1495, 1496, 1500, 1500, 1502, 1506, 1509, 1515, 1519, 1522, 1528, 1535, 1563, 1678, 2941, 2955, 2980, 2987, 2990, 2994, 3000, 3022, 3043, 3048, 3050, 3055, 3081, 3083, 3084, 3092, 3094, 3104, 3108, 3110, 3127, 3131, 3133, 3137, 3150, 3151, 3415, 3468, 3523, 3540, 3542
Zero-point energy: 12.859 eV
Entropy at 298.15 K (vibrations below 60 cm^-1 counted as 60): 695.5 J/(mol K)
Rotational constants (GHz): 0.360, 0.196, 0.185

**CCO[C@H](OC)S[C@]12CC[C@@H](NC)[C@@H]1[C@@H](N(C)C)[C@@H](NN)N2, C14H31N5O2S**

Vibrational wavenumbers, cm⁻¹: 21, 38, 43, 54, 61, 82, 92, 97, 106, 115, 128, 150, 157, 172, 189, 202, 207, 222, 242, 250, 256, 270, 279, 288, 296, 332, 335, 362, 368, 386, 398, 410, 420, 450, 468, 490, 504, 567, 573, 614, 626, 644, 656, 708, 767, 769, 793, 811, 824, 858, 910, 917, 921, 941, 957, 973, 977, 988, 1008, 1027, 1028, 1051, 1068, 1073, 1104, 1118, 1123, 1129, 1136, 1144, 1149, 1164, 1165, 1172, 1179, 1185, 1186, 1191, 1197, 1211, 1222, 1228, 1244, 1263, 1271, 1281, 1302, 1303, 1312, 1317, 1320, 1328, 1331, 1346, 1354, 1358, 1379, 1387, 1406, 1429, 1436, 1440, 1460, 1464, 1475, 1475, 1485, 1493, 1493, 1495, 1496, 1502, 1506, 1510, 1510, 1512, 1517, 1521, 1527, 1535, 1536, 1670, 2919, 2928, 2939, 2954, 2984, 2984, 3011, 3012, 3024, 3039, 3046, 3050, 3056, 3073, 3079, 3082, 3084, 3089, 3108, 3122, 3132, 3137, 3142, 3143, 3150, 3152, 3429, 3503, 3542, 3555, 3580
Zero-point energy: 12.834 eV
Entropy at 298.15 K (vibrations below 60 cm^-1 counted as 60): 696.4 J/(mol K)
Rotational constants (GHz): 0.334, 0.201, 0.162